## Reaction enthalpies from bond strengths (calculated, gas phase, 298.15 K, bond dissociation enthalpies in kcal/mol, ±0.5 kcal/mol)

C#CCN(C)C(=O)CCC + Br -> CBr + C#CCN(C)C(=O)CC; broken C-C in C#CCN(C)C(=O)CCC 89.7, Br-H in Br 87.2; formed C-Br in CBr 70.2, C-H in C#CCN(C)C(=O)CC 101.8; ΔH 176.9 - 172.0 = 4.9 kcal/mol

COc1ccc(C(N)=O)nn1 + Br -> COc1ccc(Br)nn1 + NC=O; broken C-C in COc1ccc(C(N)=O)nn1 102.3, Br-H in Br 87.2; formed C-Br in COc1ccc(Br)nn1 77.9, C-H in NC=O 93.8; ΔH 189.5 - 171.7 = 17.8 kcal/mol

NC(=O)c1ccc(F)cc1CCO + F -> FF + NC(=O)c1ccccc1CCO; broken F-C in NC(=O)c1ccc(F)cc1CCO 126.6, F-H in F 136.3; formed F-F in FF 38.3, C-H in NC(=O)c1ccccc1CCO 112.7; ΔH 262.9 - 151.0 = 111.9 kcal/mol